**Computed bond dissociation enthalpy by substituent (isolated molecules, 298.15 K, machine-learned potential, ±1.8 kJ/mol)**

{"substituent": "isopropyl", "molecule": "CC(C)C(N)CCl", "product": "CC(C)C(N)[CH]Cl + [H]", "bond_dissociation_enthalpy_kj_per_mol": 408.6}
{"substituent": "dimethylamino", "molecule": "CN(C)C(N)CCl", "product": "CN(C)C(N)[CH]Cl + [H]", "bond_dissociation_enthalpy_kj_per_mol": 410.0}
{"substituent": "H", "molecule": "NCCCl", "product": "NC[CH]Cl + [H]", "bond_dissociation_enthalpy_kj_per_mol": 410.4}
{"substituent": "methoxymethyl", "molecule": "COCC(N)CCl", "product": "COCC(N)[CH]Cl + [H]", "bond_dissociation_enthalpy_kj_per_mol": 410.8}
{"substituent": "2-hydroxyethyl", "molecule": "NC(CCl)CCO", "product": "NC([CH]Cl)CCO + [H]", "bond_dissociation_enthalpy_kj_per_mol": 411.3}
{"substituent": "allyl", "molecule": "C=CCC(N)CCl", "product": "C=CCC(N)[CH]Cl + [H]", "bond_dissociation_enthalpy_kj_per_mol": 411.9}
{"substituent": "methyl", "molecule": "CC(N)CCl", "product": "CC(N)[CH]Cl + [H]", "bond_dissociation_enthalpy_kj_per_mol": 412.0}
{"substituent": "propargyl", "molecule": "C#CCC(N)CCl", "product": "C#CCC(N)[CH]Cl + [H]", "bond_dissociation_enthalpy_kj_per_mol": 412.1}
{"substituent": "carboxymethyl", "molecule": "NC(CCl)CC(=O)O", "product": "NC([CH]Cl)CC(=O)O + [H]", "bond_dissociation_enthalpy_kj_per_mol": 412.9}
{"substituent": "amino", "molecule": "NC(N)CCl", "product": "NC(N)[CH]Cl + [H]", "bond_dissociation_enthalpy_kj_per_mol": 415.3}
{"substituent": "4-cyanophenyl", "molecule": "N#Cc1ccc(C(N)CCl)cc1", "product": "N#Cc1ccc(C(N)[CH]Cl)cc1 + [H]", "bond_dissociation_enthalpy_kj_per_mol": 417.9}
{"substituent": "hydroxy", "molecule": "NC(O)CCl", "product": "NC(O)[CH]Cl + [H]", "bond_dissociation_enthalpy_kj_per_mol": 418.7}

{"substituent": "ethynyl", "molecule": "C#CCC(C)CCl", "product": "C#C[CH]C(C)CCl + [H]", "bond_dissociation_enthalpy_kj_per_mol": 376.5}
{"substituent": "dimethylamino", "molecule": "CC(CCl)CN(C)C", "product": "CC([CH]N(C)C)CCl + [H]", "bond_dissociation_enthalpy_kj_per_mol": 384.3}
{"substituent": "acetyl", "molecule": "CC(=O)CC(C)CCl", "product": "CC(=O)[CH]C(C)CCl + [H]", "bond_dissociation_enthalpy_kj_per_mol": 389.6}
{"substituent": "acetamido", "molecule": "CC(=O)NCC(C)CCl", "product": "CC(=O)N[CH]C(C)CCl + [H]", "bond_dissociation_enthalpy_kj_per_mol": 394.3}
{"substituent": "carboxy", "molecule": "CC(CCl)CC(=O)O", "product": "CC([CH]C(=O)O)CCl + [H]", "bond_dissociation_enthalpy_kj_per_mol": 398.6}
{"substituent": "methoxycarbonyl", "molecule": "COC(=O)CC(C)CCl", "product": "COC(=O)[CH]C(C)CCl + [H]", "bond_dissociation_enthalpy_kj_per_mol": 399.5}
{"substituent": "methoxy", "molecule": "COCC(C)CCl", "product": "CO[CH]C(C)CCl + [H]", "bond_dissociation_enthalpy_kj_per_mol": 400.0}
{"substituent": "acetoxy", "molecule": "CC(=O)OCC(C)CCl", "product": "CC(=O)O[CH]C(C)CCl + [H]", "bond_dissociation_enthalpy_kj_per_mol": 411.6}
{"substituent": "methyl", "molecule": "CCC(C)CCl", "product": "C[CH]C(C)CCl + [H]", "bond_dissociation_enthalpy_kj_per_mol": 414.2}
{"substituent": "ethyl", "molecule": "CCCC(C)CCl", "product": "CC[CH]C(C)CCl + [H]", "bond_dissociation_enthalpy_kj_per_mol": 414.5}
{"substituent": "bromo", "molecule": "CC(CCl)CBr", "product": "CC([CH]Br)CCl + [H]", "bond_dissociation_enthalpy_kj_per_mol": 417.2}
{"substituent": "methylsulfonyl", "molecule": "CC(CCl)CS(C)(=O)=O", "product": "CC([CH]S(C)(=O)=O)CCl + [H]", "bond_dissociation_enthalpy_kj_per_mol": 419.1}